Calculated bond dissociation enthalpies (isolated molecules, 298.15 K, ±3 kJ/mol)

CC(=O)Oc1cc2ccc(S(C)(=O)=O)cc2o1:

{"bond": "C-H", "radicals_formed": "CC(=O)Oc1[c]c2ccc(S(C)(=O)=O)cc2o1 + hydrogen atom ([H])", "bond_dissociation_enthalpy_kj_per_mol": 508}
{"bond": "C-H", "radicals_formed": "CC(=O)Oc1cc2ccc(S(C)(=O)=O)[c]c2o1 + hydrogen atom ([H])", "bond_dissociation_enthalpy_kj_per_mol": 489}
{"bond": "C-H", "radicals_formed": "CC(=O)Oc1cc2c[c]c(S(C)(=O)=O)cc2o1 + hydrogen atom ([H])", "bond_dissociation_enthalpy_kj_per_mol": 480}
{"bond": "C-H", "radicals_formed": "CC(=O)Oc1cc2[c]cc(S(C)(=O)=O)cc2o1 + hydrogen atom ([H])", "bond_dissociation_enthalpy_kj_per_mol": 478}
{"bond": "C-O", "radicals_formed": "CC([O])=O + CS(=O)(=O)c1ccc2c[c]oc2c1", "bond_dissociation_enthalpy_kj_per_mol": 449}
{"bond": "C-H", "radicals_formed": "[CH2]S(=O)(=O)c1ccc2cc(OC(C)=O)oc2c1 + hydrogen atom ([H])", "bond_dissociation_enthalpy_kj_per_mol": 435}
{"bond": "C-H", "radicals_formed": "[CH2]C(=O)Oc1cc2ccc(S(C)(=O)=O)cc2o1 + hydrogen atom ([H])", "bond_dissociation_enthalpy_kj_per_mol": 411}
{"bond": "C-C", "radicals_formed": "methyl radical ([CH3]) + CS(=O)(=O)c1ccc2cc(O[C]=O)oc2c1", "bond_dissociation_enthalpy_kj_per_mol": 404}
{"bond": "C-S", "radicals_formed": "CC(=O)Oc1cc2cc[c]cc2o1 + C[S](=O)=O", "bond_dissociation_enthalpy_kj_per_mol": 352}
{"bond": "C-S", "radicals_formed": "CC(=O)Oc1cc2ccc([S](=O)=O)cc2o1 + methyl radical ([CH3])", "bond_dissociation_enthalpy_kj_per_mol": 300}
{"bond": "C-O", "radicals_formed": "acetyl radical (C[C]=O) + CS(=O)(=O)c1ccc2cc([O])oc2c1", "bond_dissociation_enthalpy_kj_per_mol": 243}

CC(=O)Oc1cc2ccc([N+](=O)[O-])cc2o1:

{"bond": "C-H", "radicals_formed": "CC(=O)Oc1[c]c2ccc([N+](=O)[O-])cc2o1 + hydrogen atom ([H])", "bond_dissociation_enthalpy_kj_per_mol": 508}
{"bond": "C-H", "radicals_formed": "CC(=O)Oc1cc2ccc([N+](=O)[O-])[c]c2o1 + hydrogen atom ([H])", "bond_dissociation_enthalpy_kj_per_mol": 494}
{"bond": "C-H", "radicals_formed": "CC(=O)Oc1cc2c[c]c([N+](=O)[O-])cc2o1 + hydrogen atom ([H])", "bond_dissociation_enthalpy_kj_per_mol": 485}
{"bond": "C-H", "radicals_formed": "CC(=O)Oc1cc2[c]cc([N+](=O)[O-])cc2o1 + hydrogen atom ([H])", "bond_dissociation_enthalpy_kj_per_mol": 479}
{"bond": "C-O", "radicals_formed": "CC([O])=O + O=[N+]([O-])c1ccc2c[c]oc2c1", "bond_dissociation_enthalpy_kj_per_mol": 450}
{"bond": "C-H", "radicals_formed": "[CH2]C(=O)Oc1cc2ccc([N+](=O)[O-])cc2o1 + hydrogen atom ([H])", "bond_dissociation_enthalpy_kj_per_mol": 411}
{"bond": "C-C", "radicals_formed": "methyl radical ([CH3]) + O=[C]Oc1cc2ccc([N+](=O)[O-])cc2o1", "bond_dissociation_enthalpy_kj_per_mol": 404}
{"bond": "C-N", "radicals_formed": "CC(=O)Oc1cc2cc[c]cc2o1 + O=[N+][O-]", "bond_dissociation_enthalpy_kj_per_mol": 312}
{"bond": "C-O", "radicals_formed": "acetyl radical (C[C]=O) + [O]c1cc2ccc([N+](=O)[O-])cc2o1", "bond_dissociation_enthalpy_kj_per_mol": 243}

CC(=O)Oc1cc2ccccc2o1:

{"bond": "C-H", "radicals_formed": "CC(=O)Oc1[c]c2ccccc2o1 + hydrogen atom ([H])", "bond_dissociation_enthalpy_kj_per_mol": 506}
{"bond": "C-H", "radicals_formed": "CC(=O)Oc1cc2ccc[c]c2o1 + hydrogen atom ([H])", "bond_dissociation_enthalpy_kj_per_mol": 481}
{"bond": "C-H", "radicals_formed": "CC(=O)Oc1cc2[c]cccc2o1 + hydrogen atom ([H])", "bond_dissociation_enthalpy_kj_per_mol": 475}
{"bond": "C-H", "radicals_formed": "CC(=O)Oc1cc2cc[c]cc2o1 + hydrogen atom ([H])", "bond_dissociation_enthalpy_kj_per_mol": 474}
{"bond": "C-H", "radicals_formed": "CC(=O)Oc1cc2c[c]ccc2o1 + hydrogen atom ([H])", "bond_dissociation_enthalpy_kj_per_mol": 473}
{"bond": "C-O", "radicals_formed": "CC([O])=O + [c]1cc2ccccc2o1", "bond_dissociation_enthalpy_kj_per_mol": 447}
{"bond": "C-H", "radicals_formed": "[CH2]C(=O)Oc1cc2ccccc2o1 + hydrogen atom ([H])", "bond_dissociation_enthalpy_kj_per_mol": 410}
{"bond": "C-C", "radicals_formed": "methyl radical ([CH3]) + O=[C]Oc1cc2ccccc2o1", "bond_dissociation_enthalpy_kj_per_mol": 400}
{"bond": "C-O", "radicals_formed": "acetyl radical (C[C]=O) + [O]c1cc2ccccc2o1", "bond_dissociation_enthalpy_kj_per_mol": 233}

CC(=O)Oc1ccc2cc(C(C)=O)oc2c1:

{"bond": "C-H", "radicals_formed": "CC(=O)Oc1ccc2[c]c(C(C)=O)oc2c1 + hydrogen atom ([H])", "bond_dissociation_enthalpy_kj_per_mol": 507}
{"bond": "C-H", "radicals_formed": "CC(=O)Oc1[c]c2oc(C(C)=O)cc2cc1 + hydrogen atom ([H])", "bond_dissociation_enthalpy_kj_per_mol": 483}
{"bond": "C-H", "radicals_formed": "CC(=O)Oc1[c]cc2cc(C(C)=O)oc2c1 + hydrogen atom ([H])", "bond_dissociation_enthalpy_kj_per_mol": 479}
{"bond": "C-H", "radicals_formed": "CC(=O)Oc1c[c]c2cc(C(C)=O)oc2c1 + hydrogen atom ([H])", "bond_dissociation_enthalpy_kj_per_mol": 477}
{"bond": "C-C", "radicals_formed": "CC(=O)Oc1ccc2c[c]oc2c1 + acetyl radical (C[C]=O)", "bond_dissociation_enthalpy_kj_per_mol": 444}
{"bond": "C-O", "radicals_formed": "CC([O])=O + CC(=O)c1cc2cc[c]cc2o1", "bond_dissociation_enthalpy_kj_per_mol": 417}
{"bond": "C-H", "radicals_formed": "[CH2]C(=O)Oc1ccc2cc(C(C)=O)oc2c1 + hydrogen atom ([H])", "bond_dissociation_enthalpy_kj_per_mol": 412}
{"bond": "C-H", "radicals_formed": "[CH2]C(=O)c1cc2ccc(OC(C)=O)cc2o1 + hydrogen atom ([H])", "bond_dissociation_enthalpy_kj_per_mol": 402}
{"bond": "C-C", "radicals_formed": "methyl radical ([CH3]) + CC(=O)c1cc2ccc(O[C]=O)cc2o1", "bond_dissociation_enthalpy_kj_per_mol": 394}
{"bond": "C-C", "radicals_formed": "CC(=O)Oc1ccc2cc([C]=O)oc2c1 + methyl radical ([CH3])", "bond_dissociation_enthalpy_kj_per_mol": 365}
{"bond": "C-O", "radicals_formed": "acetyl radical (C[C]=O) + CC(=O)c1cc2ccc([O])cc2o1", "bond_dissociation_enthalpy_kj_per_mol": 304}

CC(=O)Oc1ccc2cc(C(F)(F)F)oc2c1:

{"bond": "C-H", "radicals_formed": "CC(=O)Oc1ccc2[c]c(C(F)(F)F)oc2c1 + hydrogen atom ([H])", "bond_dissociation_enthalpy_kj_per_mol": 508}
{"bond": "C-H", "radicals_formed": "CC(=O)Oc1[c]c2oc(C(F)(F)F)cc2cc1 + hydrogen atom ([H])", "bond_dissociation_enthalpy_kj_per_mol": 492}
{"bond": "C-F", "radicals_formed": "CC(=O)Oc1ccc2cc([C](F)F)oc2c1 + fluorine atom ([F])", "bond_dissociation_enthalpy_kj_per_mol": 490}
{"bond": "C-C", "radicals_formed": "CC(=O)Oc1ccc2c[c]oc2c1 + F[C](F)F", "bond_dissociation_enthalpy_kj_per_mol": 481}
{"bond": "C-H", "radicals_formed": "CC(=O)Oc1[c]cc2cc(C(F)(F)F)oc2c1 + hydrogen atom ([H])", "bond_dissociation_enthalpy_kj_per_mol": 479}
{"bond": "C-H", "radicals_formed": "CC(=O)Oc1c[c]c2cc(C(F)(F)F)oc2c1 + hydrogen atom ([H])", "bond_dissociation_enthalpy_kj_per_mol": 477}
{"bond": "C-O", "radicals_formed": "CC([O])=O + FC(F)(F)c1cc2cc[c]cc2o1", "bond_dissociation_enthalpy_kj_per_mol": 417}
{"bond": "C-H", "radicals_formed": "[CH2]C(=O)Oc1ccc2cc(C(F)(F)F)oc2c1 + hydrogen atom ([H])", "bond_dissociation_enthalpy_kj_per_mol": 412}
{"bond": "C-C", "radicals_formed": "methyl radical ([CH3]) + O=[C]Oc1ccc2cc(C(F)(F)F)oc2c1", "bond_dissociation_enthalpy_kj_per_mol": 392}
{"bond": "C-O", "radicals_formed": "acetyl radical (C[C]=O) + [O]c1ccc2cc(C(F)(F)F)oc2c1", "bond_dissociation_enthalpy_kj_per_mol": 310}

CC(=O)Oc1ccc2cc(C)oc2c1:

{"bond": "C-H", "radicals_formed": "CC(=O)Oc1ccc2[c]c(C)oc2c1 + hydrogen atom ([H])", "bond_dissociation_enthalpy_kj_per_mol": 503}
{"bond": "C-H", "radicals_formed": "CC(=O)Oc1[c]c2oc(C)cc2cc1 + hydrogen atom ([H])", "bond_dissociation_enthalpy_kj_per_mol": 490}
{"bond": "C-H", "radicals_formed": "CC(=O)Oc1[c]cc2cc(C)oc2c1 + hydrogen atom ([H])", "bond_dissociation_enthalpy_kj_per_mol": 479}
{"bond": "C-C", "radicals_formed": "CC(=O)Oc1ccc2c[c]oc2c1 + methyl radical ([CH3])", "bond_dissociation_enthalpy_kj_per_mol": 476}
{"bond": "C-H", "radicals_formed": "CC(=O)Oc1c[c]c2cc(C)oc2c1 + hydrogen atom ([H])", "bond_dissociation_enthalpy_kj_per_mol": 475}
{"bond": "C-O", "radicals_formed": "CC([O])=O + Cc1cc2cc[c]cc2o1", "bond_dissociation_enthalpy_kj_per_mol": 417}
{"bond": "C-H", "radicals_formed": "[CH2]C(=O)Oc1ccc2cc(C)oc2c1 + hydrogen atom ([H])", "bond_dissociation_enthalpy_kj_per_mol": 412}
{"bond": "C-C", "radicals_formed": "methyl radical ([CH3]) + Cc1cc2ccc(O[C]=O)cc2o1", "bond_dissociation_enthalpy_kj_per_mol": 391}
{"bond": "C-H", "radicals_formed": "[CH2]c1cc2ccc(OC(C)=O)cc2o1 + hydrogen atom ([H])", "bond_dissociation_enthalpy_kj_per_mol": 363}
{"bond": "C-O", "radicals_formed": "acetyl radical (C[C]=O) + Cc1cc2ccc([O])cc2o1", "bond_dissociation_enthalpy_kj_per_mol": 301}

CC(=O)Oc1ccc2cc(CN)oc2c1:

{"bond": "C-H", "radicals_formed": "CC(=O)Oc1ccc2[c]c(CN)oc2c1 + hydrogen atom ([H])", "bond_dissociation_enthalpy_kj_per_mol": 503}
{"bond": "C-H", "radicals_formed": "CC(=O)Oc1[c]c2oc(CN)cc2cc1 + hydrogen atom ([H])", "bond_dissociation_enthalpy_kj_per_mol": 490}
{"bond": "C-H", "radicals_formed": "CC(=O)Oc1[c]cc2cc(CN)oc2c1 + hydrogen atom ([H])", "bond_dissociation_enthalpy_kj_per_mol": 479}
{"bond": "C-H", "radicals_formed": "CC(=O)Oc1c[c]c2cc(CN)oc2c1 + hydrogen atom ([H])", "bond_dissociation_enthalpy_kj_per_mol": 476}
{"bond": "C-C", "radicals_formed": "CC(=O)Oc1ccc2c[c]oc2c1 + [CH2]N", "bond_dissociation_enthalpy_kj_per_mol": 441}
{"bond": "N-H", "radicals_formed": "CC(=O)Oc1ccc2cc(C[NH])oc2c1 + hydrogen atom ([H])", "bond_dissociation_enthalpy_kj_per_mol": 424}
{"bond": "C-O", "radicals_formed": "CC([O])=O + NCc1cc2cc[c]cc2o1", "bond_dissociation_enthalpy_kj_per_mol": 417}
{"bond": "C-H", "radicals_formed": "[CH2]C(=O)Oc1ccc2cc(CN)oc2c1 + hydrogen atom ([H])", "bond_dissociation_enthalpy_kj_per_mol": 412}
{"bond": "C-C", "radicals_formed": "methyl radical ([CH3]) + NCc1cc2ccc(O[C]=O)cc2o1", "bond_dissociation_enthalpy_kj_per_mol": 389}
{"bond": "C-H", "radicals_formed": "CC(=O)Oc1ccc2cc([CH]N)oc2c1 + hydrogen atom ([H])", "bond_dissociation_enthalpy_kj_per_mol": 333}
{"bond": "C-O", "radicals_formed": "acetyl radical (C[C]=O) + NCc1cc2ccc([O])cc2o1", "bond_dissociation_enthalpy_kj_per_mol": 302}
{"bond": "C-N", "radicals_formed": "[CH2]c1cc2ccc(OC(C)=O)cc2o1 + amino radical ([NH2])", "bond_dissociation_enthalpy_kj_per_mol": 292}

CC(=O)Oc1ccc2cc(CO)oc2c1:

{"bond": "C-H", "radicals_formed": "CC(=O)Oc1ccc2[c]c(CO)oc2c1 + hydrogen atom ([H])", "bond_dissociation_enthalpy_kj_per_mol": 503}
{"bond": "C-H", "radicals_formed": "CC(=O)Oc1[c]c2oc(CO)cc2cc1 + hydrogen atom ([H])", "bond_dissociation_enthalpy_kj_per_mol": 483}
{"bond": "C-H", "radicals_formed": "CC(=O)Oc1[c]cc2cc(CO)oc2c1 + hydrogen atom ([H])", "bond_dissociation_enthalpy_kj_per_mol": 479}
{"bond": "C-H", "radicals_formed": "CC(=O)Oc1c[c]c2cc(CO)oc2c1 + hydrogen atom ([H])", "bond_dissociation_enthalpy_kj_per_mol": 476}
{"bond": "C-C", "radicals_formed": "CC(=O)Oc1ccc2c[c]oc2c1 + [CH2]O", "bond_dissociation_enthalpy_kj_per_mol": 452}
{"bond": "O-H", "radicals_formed": "CC(=O)Oc1ccc2cc(C[O])oc2c1 + hydrogen atom ([H])", "bond_dissociation_enthalpy_kj_per_mol": 444}
{"bond": "C-O", "radicals_formed": "CC([O])=O + OCc1cc2cc[c]cc2o1", "bond_dissociation_enthalpy_kj_per_mol": 417}
{"bond": "C-H", "radicals_formed": "[CH2]C(=O)Oc1ccc2cc(CO)oc2c1 + hydrogen atom ([H])", "bond_dissociation_enthalpy_kj_per_mol": 412}
{"bond": "C-C", "radicals_formed": "methyl radical ([CH3]) + O=[C]Oc1ccc2cc(CO)oc2c1", "bond_dissociation_enthalpy_kj_per_mol": 389}
{"bond": "C-H", "radicals_formed": "CC(=O)Oc1ccc2cc([CH]O)oc2c1 + hydrogen atom ([H])", "bond_dissociation_enthalpy_kj_per_mol": 335}
{"bond": "C-O", "radicals_formed": "[CH2]c1cc2ccc(OC(C)=O)cc2o1 + hydroxyl radical ([OH])", "bond_dissociation_enthalpy_kj_per_mol": 322}
{"bond": "C-O", "radicals_formed": "acetyl radical (C[C]=O) + [O]c1ccc2cc(CO)oc2c1", "bond_dissociation_enthalpy_kj_per_mol": 303}